**Geometry, calculated (isolated molecules, Å, at the energy minimum)**

CN[C@@H]1N[C@H](S)[C@@H](C(=O)OC)C[C@]1(F)Cl, C8H14ClFN2O2S

29
CN[C@@H]1N[C@H](S)[C@@H](C(=O)OC)C[C@]1(F)Cl C8H14ClFN2O2S
C 3.06 -1.83 2.12
N 2.93 -1.10 0.87
C 1.70 -0.39 0.73
N 0.54 -1.27 0.55
C -0.73 -0.56 0.54
S -2.10 -1.74 0.56
C -0.75 0.36 -0.68
C -2.03 1.16 -0.69
O -2.39 1.86 0.23
O -2.71 1.02 -1.83
C -3.94 1.75 -1.88
C 0.43 1.32 -0.62
C 1.75 0.59 -0.44
F 2.72 1.51 -0.21
Cl 2.18 -0.27 -1.95
H 2.32 -2.62 2.28
H 4.05 -2.30 2.16
H 2.99 -1.13 2.95
H 3.06 -1.72 0.08
H 1.59 0.25 1.62
H 0.53 -1.97 1.28
H -0.89 0.06 1.43
H -1.71 -2.39 -0.55
H -0.70 -0.25 -1.59
H -4.37 1.54 -2.85
H -4.60 1.42 -1.09
H -3.75 2.82 -1.77
H 0.49 1.94 -1.51
H 0.32 1.97 0.25

Rotational constants (GHz): 0.718, 0.320, 0.262

CN(C)c1cc(N)nc2c(/N=N/c3cnn[nH]3)c(C(=O)O)ccc12, C14H14N8O2

38
CN(C)c1cc(N)nc2c(/N=N/c3cnn[nH]3)c(C(=O)O)ccc12 C14H14N8O2
C -4.00 -1.84 2.15
N -3.37 -0.79 1.38
C -3.87 0.52 1.79
C -1.98 -0.88 1.25
C -1.21 -1.71 2.01
C 0.20 -1.73 1.83
N 0.95 -2.60 2.57
N 0.84 -0.97 0.97
C 0.09 -0.16 0.17
C 0.76 0.61 -0.81
N 2.17 0.54 -0.80
N 2.66 0.41 -1.96
C 4.06 0.41 -1.93
C 4.96 0.32 -2.96
N 6.21 0.36 -2.44
N 6.12 0.47 -1.14
N 4.83 0.50 -0.83
C 0.05 1.38 -1.72
C 0.68 2.29 -2.72
O 0.26 2.43 -3.84
O 1.69 3.02 -2.22
C -1.35 1.36 -1.70
C -2.03 0.63 -0.75
C -1.33 -0.10 0.23
H -3.77 -1.77 3.23
H -3.70 -2.81 1.78
H -5.08 -1.75 2.04
H -3.75 0.66 2.87
H -3.33 1.32 1.28
H -4.93 0.60 1.55
H -1.64 -2.35 2.77
H 1.94 -2.40 2.58
H 0.57 -2.91 3.45
H 4.78 0.23 -4.02
H 4.51 0.58 0.13
H 2.00 3.58 -2.95
H -1.88 1.92 -2.46
H -3.11 0.60 -0.76

Rotational constants (GHz): 0.421, 0.144, 0.111